# Calculated conformers (isolated molecules, atoms numbered as in the SMILES, hydrogens last, ±0.004 eV)

## C=CC/C=C/C=C/C=C/C(=O)O

{"conformer": "1", "shape": "C1-C2-C3-C4 -117°; C2-C3-C4-C5 -117°; C4-C5-C6-C7 180°; C6-C7-C8-C9 180°; C8-C9-C10-O11 0°", "energy_above_the_lowest_ev": 0.000}
{"conformer": "2", "shape": "C1-C2-C3-C4 116°; C2-C3-C4-C5 -9°; C4-C5-C6-C7 -180°; C6-C7-C8-C9 -180°; C8-C9-C10-O11 0°", "energy_above_the_lowest_ev": 0.005}
{"conformer": "3", "shape": "C1-C2-C3-C4 10°; C2-C3-C4-C5 -117°; C4-C5-C6-C7 -179°; C6-C7-C8-C9 -180°; C8-C9-C10-O11 0°", "energy_above_the_lowest_ev": 0.006}
{"conformer": "4", "shape": "C1-C2-C3-C4 11°; C2-C3-C4-C5 -117°; C4-C5-C6-C7 -180°; C6-C7-C8-C9 -180°; C8-C9-C10-O11 180°", "energy_above_the_lowest_ev": 0.021}
{"conformer": "5", "shape": "C1-C2-C3-C4 -116°; C2-C3-C4-C5 -118°; C4-C5-C6-C7 -27°; C6-C7-C8-C9 -179°; C8-C9-C10-O11 1°", "energy_above_the_lowest_ev": 0.134}

## C=CC/C=C/C=C/C=C\C(=O)O

{"conformer": "1", "shape": "C1-C2-C3-C4 -116°; C2-C3-C4-C5 -117°; C4-C5-C6-C7 180°; C6-C7-C8-C9 180°; C8-C9-C10-O11 0°", "energy_above_the_lowest_ev": 0.000}
{"conformer": "2", "shape": "C1-C2-C3-C4 11°; C2-C3-C4-C5 -117°; C4-C5-C6-C7 -180°; C6-C7-C8-C9 -180°; C8-C9-C10-O11 1°", "energy_above_the_lowest_ev": 0.007}
{"conformer": "3", "shape": "C1-C2-C3-C4 120°; C2-C3-C4-C5 -119°; C4-C5-C6-C7 -179°; C6-C7-C8-C9 -180°; C8-C9-C10-O11 0°", "energy_above_the_lowest_ev": 0.022}
{"conformer": "4", "shape": "C1-C2-C3-C4 -10°; C2-C3-C4-C5 117°; C4-C5-C6-C7 180°; C6-C7-C8-C9 180°; C8-C9-C10-O11 180°", "energy_above_the_lowest_ev": 0.070}
{"conformer": "5", "shape": "C1-C2-C3-C4 116°; C2-C3-C4-C5 -9°; C4-C5-C6-C7 -180°; C6-C7-C8-C9 -180°; C8-C9-C10-O11 -179°", "energy_above_the_lowest_ev": 0.071}

## C=CC/C=C/C=C\C=C/C(=O)O

{"conformer": "1", "shape": "C1-C2-C3-C4 -9°; C2-C3-C4-C5 116°; C4-C5-C6-C7 180°; C6-C7-C8-C9 179°; C8-C9-C10-O11 0°", "energy_above_the_lowest_ev": 0.000}
{"conformer": "2", "shape": "C1-C2-C3-C4 11°; C2-C3-C4-C5 -114°; C4-C5-C6-C7 -179°; C6-C7-C8-C9 180°; C8-C9-C10-O11 1°", "energy_above_the_lowest_ev": 0.000}
{"conformer": "3", "shape": "C1-C2-C3-C4 -120°; C2-C3-C4-C5 118°; C4-C5-C6-C7 179°; C6-C7-C8-C9 180°; C8-C9-C10-O11 0°", "energy_above_the_lowest_ev": 0.014}
{"conformer": "4", "shape": "C1-C2-C3-C4 -117°; C2-C3-C4-C5 -117°; C4-C5-C6-C7 -180°; C6-C7-C8-C9 -180°; C8-C9-C10-O11 -179°", "energy_above_the_lowest_ev": 0.054}
{"conformer": "5", "shape": "C1-C2-C3-C4 10°; C2-C3-C4-C5 -116°; C4-C5-C6-C7 -179°; C6-C7-C8-C9 -179°; C8-C9-C10-O11 -180°", "energy_above_the_lowest_ev": 0.060}

## C=CC/C=C/C=C\C=C\C(=O)O

{"conformer": "1", "shape": "C1-C2-C3-C4 115°; C2-C3-C4-C5 117°; C4-C5-C6-C7 180°; C6-C7-C8-C9 179°; C8-C9-C10-O11 0°", "energy_above_the_lowest_ev": 0.000}
{"conformer": "2", "shape": "C1-C2-C3-C4 -117°; C2-C3-C4-C5 10°; C4-C5-C6-C7 180°; C6-C7-C8-C9 180°; C8-C9-C10-O11 0°", "energy_above_the_lowest_ev": 0.004}
{"conformer": "3", "shape": "C1-C2-C3-C4 11°; C2-C3-C4-C5 -117°; C4-C5-C6-C7 -180°; C6-C7-C8-C9 -179°; C8-C9-C10-O11 0°", "energy_above_the_lowest_ev": 0.007}
{"conformer": "4", "shape": "C1-C2-C3-C4 116°; C2-C3-C4-C5 117°; C4-C5-C6-C7 180°; C6-C7-C8-C9 180°; C8-C9-C10-O11 180°", "energy_above_the_lowest_ev": 0.019}
{"conformer": "5", "shape": "C1-C2-C3-C4 10°; C2-C3-C4-C5 -116°; C4-C5-C6-C7 -180°; C6-C7-C8-C9 -179°; C8-C9-C10-O11 -180°", "energy_above_the_lowest_ev": 0.026}

## C=CC/C=C/C=C/C=C\C(=O)OC

{"conformer": "1", "shape": "C1-C2-C3-C4 117°; C2-C3-C4-C5 117°; C4-C5-C6-C7 -180°; C6-C7-C8-C9 180°; C8-C9-C10-O11 0°", "energy_above_the_lowest_ev": 0.000}
{"conformer": "2", "shape": "C1-C2-C3-C4 12°; C2-C3-C4-C5 -117°; C4-C5-C6-C7 -179°; C6-C7-C8-C9 -180°; C8-C9-C10-O11 -1°", "energy_above_the_lowest_ev": 0.008}
{"conformer": "3", "shape": "C1-C2-C3-C4 -118°; C2-C3-C4-C5 10°; C4-C5-C6-C7 179°; C6-C7-C8-C9 180°; C8-C9-C10-O11 0°", "energy_above_the_lowest_ev": 0.010}
{"conformer": "4", "shape": "C1-C2-C3-C4 -119°; C2-C3-C4-C5 119°; C4-C5-C6-C7 180°; C6-C7-C8-C9 180°; C8-C9-C10-O11 0°", "energy_above_the_lowest_ev": 0.022}

## C=CC/C=C/C=C\C=C\C(=O)OC

{"conformer": "1", "shape": "C1-C2-C3-C4 -115°; C2-C3-C4-C5 -118°; C4-C5-C6-C7 -180°; C6-C7-C8-C9 180°; C8-C9-C10-O11 0°", "energy_above_the_lowest_ev": 0.000}
{"conformer": "2", "shape": "C1-C2-C3-C4 -117°; C2-C3-C4-C5 10°; C4-C5-C6-C7 179°; C6-C7-C8-C9 -180°; C8-C9-C10-O11 0°", "energy_above_the_lowest_ev": 0.005}
{"conformer": "3", "shape": "C1-C2-C3-C4 11°; C2-C3-C4-C5 -116°; C4-C5-C6-C7 -179°; C6-C7-C8-C9 180°; C8-C9-C10-O11 0°", "energy_above_the_lowest_ev": 0.008}
{"conformer": "4", "shape": "C1-C2-C3-C4 -116°; C2-C3-C4-C5 -117°; C4-C5-C6-C7 -180°; C6-C7-C8-C9 -180°; C8-C9-C10-O11 -180°", "energy_above_the_lowest_ev": 0.032}
{"conformer": "5", "shape": "C1-C2-C3-C4 11°; C2-C3-C4-C5 -117°; C4-C5-C6-C7 -179°; C6-C7-C8-C9 -179°; C8-C9-C10-O11 180°", "energy_above_the_lowest_ev": 0.038}